Relaxed molecules, calculated positions (Å). Atoms in the order of the SMILES, hydrogens last

CC#CCC(=O)O/N=C/OC

atom x y z
C1 -0.175 -1.930 -3.775
C2 0.462 -1.879 -2.463
C3 0.992 -1.834 -1.381
C4 1.639 -1.746 -0.074
C5 1.426 -0.386 0.564
O6 2.268 0.444 0.732
O7 0.119 -0.273 0.918
N8 -0.172 0.990 1.501
C9 -1.434 1.039 1.681
O10 -2.018 2.099 2.225
C11 -1.132 3.167 2.582
H12 0.189 -2.780 -4.347
H13 0.036 -1.023 -4.338
H14 -1.254 -2.025 -3.674
H15 2.712 -1.886 -0.165
H16 1.241 -2.511 0.593
H17 -2.122 0.246 1.415
H18 -1.764 3.939 3.002
H19 -0.401 2.820 3.309
H20 -0.608 3.529 1.700

N#Cc1ccc(/C=C\[C@H](C=O)C(F)(F)F)cc1

atom x y z
N1 3.077 2.937 3.922
C2 2.319 2.531 3.146
C3 1.378 2.025 2.189
C4 0.007 2.156 2.425
C5 -0.895 1.669 1.495
C6 -0.456 1.030 0.330
C7 -1.470 0.527 -0.609
C8 -1.452 -0.610 -1.316
C9 -0.367 -1.650 -1.291
C10 0.467 -1.541 -2.564
O11 1.548 -1.012 -2.585
C12 -0.967 -3.037 -1.193
F13 -1.799 -3.290 -2.214
F14 -0.010 -3.969 -1.224
F15 -1.655 -3.197 -0.065
C16 0.919 0.925 0.095
C17 1.830 1.416 1.019
H18 -0.337 2.639 3.329
H19 -1.956 1.776 1.676
H20 -2.360 1.139 -0.697
H21 -2.297 -0.825 -1.959
H22 0.293 -1.520 -0.437
H23 0.004 -1.939 -3.480
H24 1.286 0.483 -0.820
H25 2.891 1.338 0.831

CS(=O)(=O)C[C@H](F)Br

atom x y z
C1 0.640 0.631 1.648
S2 1.177 0.230 0.018
O3 1.181 1.430 -0.768
O4 2.354 -0.577 0.123
C5 -0.102 -0.829 -0.655
C6 -1.333 -0.070 -1.070
F7 -1.979 0.414 0.033
Br8 -2.542 -1.248 -2.019
H9 1.433 1.251 2.062
H10 0.540 -0.284 2.224
H11 -0.294 1.180 1.600
H12 -0.337 -1.612 0.064
H13 0.376 -1.276 -1.526
H14 -1.113 0.759 -1.734

CC#CC[C@](O)(CC)OC

atom x y z
C1 1.028 1.333 -3.953
C2 0.561 0.526 -2.829
C3 0.146 -0.144 -1.914
C4 -0.279 -0.929 -0.758
C5 0.196 -0.294 0.554
O6 1.563 0.015 0.489
C7 0.038 -1.238 1.738
C8 -1.405 -1.612 2.035
O9 -0.586 0.875 0.683
C10 -0.298 1.667 1.822
H11 1.427 0.700 -4.744
H12 0.214 1.925 -4.366
H13 1.815 2.015 -3.636
H14 -1.365 -1.010 -0.737
H15 0.138 -1.935 -0.826
H16 1.710 0.450 -0.359
H17 0.497 -0.759 2.604
H18 0.636 -2.125 1.529
H19 -2.014 -0.723 2.191
H20 -1.850 -2.178 1.216
H21 -1.464 -2.229 2.930
H22 0.773 1.845 1.918
H23 -0.810 2.612 1.672
H24 -0.671 1.204 2.739